Acidities of C=CC(O)S, calculated (isolated molecules, 298.15 K, from a machine-learned potential, ±1.7 kJ/mol)

ion formed: atom, deprotonation enthalpy (kJ/mol)
- C=CC(O)[S-]: S, 1434.5